**Electron affinities of radicals (calculated, gas phase, 298.15 K, ±3 kJ/mol)**

radical: anion | electron affinity (kJ/mol)
NC[C](N)C(=O)OCCc1ccccc1: NC[C-](N)C(=O)OCCc1ccccc1 | 122.3
[NH]C(CN)C(=O)OCCc1ccccc1: [NH-]C(CN)C(=O)OCCc1ccccc1 | 143.3
[NH]CC(N)C(=O)OCCc1ccccc1: [NH-]CC(N)C(=O)OCCc1ccccc1 | 148.8